Electron affinities of radicals (calculated, gas phase, 298.15 K, ±0.6 kcal/mol)

| radical | anion | electron affinity (kcal/mol) |
| --- | --- | --- |
| CC(=O)OCNC(=O)O[CH]S(C)(=O)=O | CC(=O)OCNC(=O)O[CH-]S(C)(=O)=O | 53.5 |
| [CH2]C(=O)OCNC(=O)OCS(C)(=O)=O | [CH2-]C(=O)OCNC(=O)OCS(C)(=O)=O | 58.3 |
| [CH2]S(=O)(=O)COC(=O)NCOC(C)=O | [CH2-]S(=O)(=O)COC(=O)NCOC(C)=O | 61.4 |
| [CH2]S(=O)(=O)CC(O)Br | [CH2-]S(=O)(=O)CC(O)Br | 63.3 |
| NC(=O)C1=Cc2cccc(C(F)(F)F)c2[N]1 | NC(=O)c1cc2cccc(C(F)(F)F)c2[n-]1 | 77.6 |
| [NH]C(=O)c1cc2cccc(C(F)(F)F)c2[nH]1 | [NH-]C(=O)c1cc2cccc(C(F)(F)F)c2[nH]1 | 80.1 |
| CC(=O)OC[N]C(=O)OCS(C)(=O)=O | CC(=O)OC[N-]C(=O)OCS(C)(=O)=O | 84.9 |
| [C]#Cc1cc(C#N)cc(SC)n1 | [C-]#Cc1cc(C#N)cc(SC)n1 | 90.0 |